Electron affinities of radicals (computed, gas phase, 298.15 K, from a machine-learned potential, ±1.8 kJ/mol)

radical: anion, electron affinity (kJ/mol)
- C[N]C1CCCC1: C[N-]C1CCCC1, 73.6